# Electron affinities of radicals, computed (isolated molecules, 298.15 K, ±0.4 kcal/mol)

radical: anion, electron affinity (kcal/mol)
- C[N]C(=O)COO: C[N-]C(=O)COO, 75.8
- CNC(=O)CO[O]: CNC(=O)CO[O-], 51.9
- [C]#CC=C=CC1CO1: [C-]#CC=C=CC1CO1, 75.4